**Conformers, calculated (isolated molecules, atoms numbered as in the SMILES, hydrogens last, ±0.1 kcal/mol)**

**CN[C@H]1C[C@@H](F)N[C@H]2SCNC[C@H]21**

| conformer | shape | ΔE (kcal/mol) |
| --- | --- | --- |
| 1 | C1-N2-C3-C4 178°; N2 on C3 equatorial; F6 on C5 equatorial; S9 on C8 equatorial; C12 on C13 axial; N7 on C8 axial; C3 on C13 equatorial | 0.00 |
| 2 | C1-N2-C3-C4 69°; N2 on C3 equatorial; F6 on C5 equatorial; S9 on C8 equatorial; C12 on C13 axial; N7 on C8 axial; C3 on C13 equatorial | 0.28 |
| 3 | C1-N2-C3-C4 168°; N2 on C3 equatorial; F6 on C5 equatorial; S9 on C8 equatorial; C12 on C13 axial; N7 on C8 axial; C3 on C13 equatorial | 2.04 |
| 4 | C1-N2-C3-C4 -29°; N2 on C3 equatorial; F6 on C5 equatorial; S9 on C8 equatorial; C12 on C13 axial; N7 on C8 axial; C3 on C13 equatorial | 3.01 |
| 5 | C1-N2-C3-C4 71°; N2 on C3 equatorial; F6 on C5 equatorial; S9 on C8 equatorial; C12 on C13 axial; N7 on C8 axial; C3 on C13 equatorial | 3.52 |

**CN[C@H]1C[C@@H](F)N[C@H]2SCNC[C@@H]21**

| conformer | shape | ΔE (kcal/mol) |
| --- | --- | --- |
| 1 | C1-N2-C3-C4 67°; N2 on C3 equatorial; F6 on C5 equatorial; S9 on C8 equatorial; C12 on C13 equatorial; N7 on C8 equatorial; C3 on C13 equatorial | 0.00 |
| 2 | C1-N2-C3-C4 -72°; N2 on C3 equatorial; F6 on C5 equatorial; S9 on C8 equatorial; C12 on C13 equatorial; N7 on C8 equatorial; C3 on C13 equatorial | 1.15 |
| 3 | C1-N2-C3-C4 68°; N2 on C3 equatorial; F6 on C5 equatorial; S9 on C8 equatorial; C12 on C13 equatorial; N7 on C8 equatorial; C3 on C13 equatorial | 1.18 |
| 4 | C1-N2-C3-C4 -73°; N2 on C3 equatorial; F6 on C5 equatorial; S9 on C8 equatorial; C12 on C13 equatorial; N7 on C8 equatorial; C3 on C13 equatorial | 2.23 |

**CN[C@H]1C[C@H](N(C)c2cncnn2)C[C@@H](OCCS(C)(=O)=O)N1**

| conformer | shape | ΔE (kcal/mol) |
| --- | --- | --- |
| 1 | C1-N2-C3-C4 66°; C4-C5-N6-C7 -53°; C5-N6-C8-C9 39°; C14-C15-O16-C17 -84°; C15-O16-C17-C18 167° | 0.00 |
| 2 | C1-N2-C3-C4 172°; C4-C5-N6-C7 99°; C5-N6-C8-C9 175°; C14-C15-O16-C17 80°; C15-O16-C17-C18 -156° | 0.70 |
| 3 | C1-N2-C3-C4 88°; C4-C5-N6-C7 -65°; C5-N6-C8-C9 -175°; C14-C15-O16-C17 -65°; C15-O16-C17-C18 -167°; N2 on C3 axial; N6 on C5 equatorial; O16 on C15 axial | 1.05 |
| 4 | C1-N2-C3-C4 166°; C4-C5-N6-C7 -22°; C5-N6-C8-C9 170°; C14-C15-O16-C17 -166°; C15-O16-C17-C18 89°; N2 on C3 equatorial; N6 on C5 axial; O16 on C15 equatorial | 1.35 |
| 5 | C1-N2-C3-C4 176°; C4-C5-N6-C7 -69°; C5-N6-C8-C9 -172°; C14-C15-O16-C17 -83°; C15-O16-C17-C18 174° | 4.80 |

**CN[C@H]1C[C@@H](N(C)c2cncnn2)C[C@@H](OCCS(C)(=O)=O)N1**

| conformer | shape | ΔE (kcal/mol) |
| --- | --- | --- |
| 1 | C1-N2-C3-C4 -69°; C4-C5-N6-C7 45°; C5-N6-C8-C9 -19°; C14-C15-O16-C17 -153°; C15-O16-C17-C18 -140°; N2 on C3 equatorial; N6 on C5 equatorial; O16 on C15 equatorial; hydrogen bond N23-H···O21 2.18 Å | 0.00 |
| 2 | C1-N2-C3-C4 172°; C4-C5-N6-C7 60°; C5-N6-C8-C9 -178°; C14-C15-O16-C17 -99°; C15-O16-C17-C18 -105°; N2 on C3 equatorial; N6 on C5 equatorial; O16 on C15 equatorial; hydrogen bond N23-H···O22 2.22 Å | 1.08 |
| 3 | C1-N2-C3-C4 174°; C4-C5-N6-C7 72°; C5-N6-C8-C9 32°; C14-C15-O16-C17 -171°; C15-O16-C17-C18 158°; N2 on C3 equatorial; N6 on C5 equatorial; O16 on C15 equatorial | 1.50 |
| 4 | C1-N2-C3-C4 66°; C4-C5-N6-C7 -129°; C5-N6-C8-C9 168°; C14-C15-O16-C17 -87°; C15-O16-C17-C18 159°; N2 on C3 equatorial; N6 on C5 equatorial; O16 on C15 equatorial | 3.22 |
| 5 | C1-N2-C3-C4 163°; C4-C5-N6-C7 -108°; C5-N6-C8-C9 26°; C14-C15-O16-C17 -167°; C15-O16-C17-C18 -96°; N2 on C3 equatorial; N6 on C5 equatorial; O16 on C15 equatorial | 4.26 |

**CN[C@H]1C[C@H](N(C)c2nccnn2)C[C@](F)(Cl)N1**

| conformer | shape | ΔE (kcal/mol) |
| --- | --- | --- |
| 1 | C1-N2-C3-C4 173°; C4-C5-N6-C7 127°; C5-N6-C8-N9 11° | 0.00 |
| 2 | C1-N2-C3-C4 77°; C4-C5-N6-C7 -64°; C5-N6-C8-N9 -12°; N2 on C3 axial; N6 on C5 equatorial; F16 on C15 axial; Cl17 on C15 equatorial | 0.68 |
| 3 | C1-N2-C3-C4 174°; C4-C5-N6-C7 116°; C5-N6-C8-N9 0°; N2 on C3 axial; N6 on C5 equatorial; F16 on C15 axial; Cl17 on C15 equatorial | 0.74 |
| 4 | C1-N2-C3-C4 79°; C4-C5-N6-C7 114°; C5-N6-C8-N9 -7°; N2 on C3 axial; N6 on C5 equatorial; F16 on C15 axial; Cl17 on C15 equatorial | 1.12 |
| 5 | C1-N2-C3-C4 159°; C4-C5-N6-C7 133°; C5-N6-C8-N9 11° | 1.82 |

**CN[C@H]1C[C@H](N(C)c2nccnn2)C[C@@](F)(Cl)N1**

| conformer | shape | ΔE (kcal/mol) |
| --- | --- | --- |
| 1 | C1-N2-C3-C4 174°; C4-C5-N6-C7 -24°; C5-N6-C8-N9 -6°; N2 on C3 equatorial; N6 on C5 axial; F16 on C15 axial; Cl17 on C15 equatorial | 0.00 |
| 2 | C1-N2-C3-C4 69°; C4-C5-N6-C7 -69°; C5-N6-C8-N9 9° | 1.23 |
| 3 | C1-N2-C3-C4 179°; C4-C5-N6-C7 -58°; C5-N6-C8-N9 10° | 1.48 |
| 4 | C1-N2-C3-C4 -51°; C4-C5-N6-C7 -60°; C5-N6-C8-N9 4° | 2.27 |
| 5 | C1-N2-C3-C4 66°; C4-C5-N6-C7 -70°; C5-N6-C8-N9 -7° | 2.36 |